Conformers, computed (gas phase, atoms numbered as in the SMILES, hydrogens last, ±0.1 kcal/mol):

C=C[C@]12CC[C@H](CCO)C[C@@H]1CC[C@@H](S(N)(=O)=O)N2

conformer: shape, ΔE (kcal/mol)
1: C1-C2-C3-C4 -97°; C5-C6-C7-C8 64°; C6-C7-C8-O9 57°; C7-C8-O9-H32 65°; C13-C14-S15-N16 62°; C2 on C3 axial; N19 on C3 equatorial; C7 on C6 equatorial; C12 on C11 equatorial; C2 on C3 axial; C4 on C3 equatorial; C10 on C11 equatorial; S15 on C14 equatorial, 0.00
2: C1-C2-C3-C4 -93°; C5-C6-C7-C8 175°; C6-C7-C8-O9 -58°; C7-C8-O9-H32 -177°; C13-C14-S15-N16 -169°; C2 on C3 axial; N19 on C3 equatorial; C7 on C6 equatorial; C12 on C11 equatorial; C2 on C3 axial; C4 on C3 equatorial; C10 on C11 equatorial; S15 on C14 equatorial, 0.54
3: C1-C2-C3-C4 -92°; C5-C6-C7-C8 172°; C6-C7-C8-O9 -178°; C7-C8-O9-H32 59°; C13-C14-S15-N16 -169°; C2 on C3 axial; N19 on C3 equatorial; C7 on C6 equatorial; C12 on C11 equatorial; C2 on C3 axial; C4 on C3 equatorial; C10 on C11 equatorial; S15 on C14 equatorial, 1.31
4: C1-C2-C3-C4 -97°; C5-C6-C7-C8 -44°; C6-C7-C8-O9 -59°; C7-C8-O9-H32 -176°; C13-C14-S15-N16 57°; C2 on C3 axial; N19 on C3 equatorial; C7 on C6 equatorial; C12 on C11 equatorial; C2 on C3 axial; C4 on C3 equatorial; C10 on C11 equatorial; S15 on C14 equatorial, 1.41
5: C1-C2-C3-C4 -23°; C5-C6-C7-C8 62°; C6-C7-C8-O9 57°; C7-C8-O9-H32 64°; C13-C14-S15-N16 56°; C2 on C3 axial; N19 on C3 equatorial; C7 on C6 equatorial; C12 on C11 equatorial; C2 on C3 axial; C4 on C3 equatorial; C10 on C11 equatorial; S15 on C14 equatorial, 1.80

CN(CCF)C(=O)CCl

1: C1-N2-C3-C4 -95°; N2-C3-C4-F5 64°; C1-N2-C6-O7 175°; N2-C6-C8-Cl9 -69°, 0.00
2: C1-N2-C3-C4 89°; N2-C3-C4-F5 -65°; C1-N2-C6-O7 -173°; N2-C6-C8-Cl9 -73°, 0.14
3: C1-N2-C3-C4 -76°; N2-C3-C4-F5 -66°; C1-N2-C6-O7 -1°; N2-C6-C8-Cl9 70°, 0.83
4: C1-N2-C3-C4 -70°; N2-C3-C4-F5 71°; C1-N2-C6-O7 -1°; N2-C6-C8-Cl9 -72°, 1.41
5: C1-N2-C3-C4 -97°; N2-C3-C4-F5 175°; C1-N2-C6-O7 178°; N2-C6-C8-Cl9 -67°, 1.77

CC(C)(C)c1nncnc1C=O

1: C1-C2-C5-N6 120°; N9-C10-C11-O12 178°, 0.00
2: C1-C2-C5-N6 0°; N9-C10-C11-O12 1°, 3.60

O=C(/C=C/Br)CC1CCC1

1: O1-C2-C3-C4 0°; O1-C2-C6-C7 3°; C2-C6-C7-C8 70°, 0.00
2: O1-C2-C3-C4 179°; O1-C2-C6-C7 2°; C2-C6-C7-C8 175°, 0.12
3: O1-C2-C3-C4 -179°; O1-C2-C6-C7 -96°; C2-C6-C7-C8 169°, 0.53
4: O1-C2-C3-C4 1°; O1-C2-C6-C7 -2°; C2-C6-C7-C8 -172°, 0.78
5: O1-C2-C3-C4 178°; O1-C2-C6-C7 2°; C2-C6-C7-C8 75°, 0.88

COC(=O)/C=C(/C)P(C)C

1: C1-O2-C3-O4 0°; O2-C3-C5-C6 -172°; C5-C6-P8-C9 -176°, 0.00
2: C1-O2-C3-O4 0°; O2-C3-C5-C6 -159°; C5-C6-P8-C9 -74°, 4.28

COC(=O)/C=C(\C)P(C)C

1: C1-O2-C3-O4 0°; O2-C3-C5-C6 174°; C5-C6-P8-C9 -120°, 0.00
2: C1-O2-C3-O4 0°; O2-C3-C5-C6 175°; C5-C6-P8-C9 119°, 1.21
3: C1-O2-C3-O4 -1°; O2-C3-C5-C6 -167°; C5-C6-P8-C9 -114°, 1.23
4: C1-O2-C3-O4 0°; O2-C3-C5-C6 5°; C5-C6-P8-C9 -127°, 3.02